Calculated bond dissociation enthalpies of CC(=O)NC1CC(F)CCC1=O (gas phase, 298.15 K, ±0.02 eV)

bond: radicals formed | bond dissociation enthalpy (eV)
C-H: CC(=O)N[C]1CC(F)CCC1=O + hydrogen atom, [H] | 3.508
C-C: methyl radical, [CH3] + O=[C]NC1CC(F)CCC1=O | 3.861
C-N: CC([NH])=O + O=C1[CH]CC(F)CC1 | 3.913
C-H: CC(=O)NC1CC(F)C[CH]C1=O + hydrogen atom, [H] | 4.044
C-N: acetyl radical, C[C]=O + [NH]C1CC(F)CCC1=O | 4.239
C-H: [CH2]C(=O)NC1CC(F)CCC1=O + hydrogen atom, [H] | 4.265
C-H: CC(=O)NC1C[C](F)CCC1=O + hydrogen atom, [H] | 4.320
C-H: CC(=O)NC1CC(F)[CH]CC1=O + hydrogen atom, [H] | 4.347
C-H: CC(=O)NC1[CH]C(F)CCC1=O + hydrogen atom, [H] | 4.400
N-H: CC(=O)[N]C1CC(F)CCC1=O + hydrogen atom, [H] | 4.723
C-F: CC(=O)NC1C[CH]CCC1=O + fluorine atom, [F] | 4.960